**Geometry and vibrations of COC(=O)/C=C(\C)C(F)F, C6H8F2O2, calculated (gas phase, Å, at the energy minimum)**

Vibrational wavenumbers, cm⁻¹: 26, 56, 84, 116, 142, 157, 198, 273, 290, 316, 318, 386, 539, 574, 685, 752, 754, 857, 907, 937, 1031, 1070, 1077, 1092, 1137, 1186, 1205, 1224, 1277, 1375, 1392, 1408, 1439, 1478, 1488, 1496, 1503, 1508, 1726, 1783, 3053, 3067, 3111, 3114, 3149, 3184, 3186, 3194
Zero-point energy: 3.739 eV
Entropy at 298.15 K (vibrations below 60 cm^-1 counted as 60): 435.7 J/(mol K)
Rotational constants (GHz): 3.280, 0.571, 0.536

18
COC(=O)/C=C(\C)C(F)F C6H8F2O2
F 0.665 3.168 1.402
O 0.926 -1.653 -1.353
H 1.182 -3.537 -0.522
H 1.032 0.730 -1.133
C -0.236 1.218 0.462
H 1.468 -3.358 -2.277
C 0.834 -3.079 -1.444
C 0.094 2.669 0.273
H -1.327 -0.151 1.694
H 0.768 2.856 -0.560
F -1.045 3.382 0.067
O -0.512 -1.766 0.367
H -2.159 1.375 1.340
C -1.196 0.915 1.565
C 0.357 0.358 -0.375
H -0.195 -3.379 -1.624
H -0.837 1.362 2.492
C 0.180 -1.111 -0.373